## Isomers, computed (gas phase, 298.15 K)

### C11H18O (±0.02 eV)

isomer	enthalpy above the lowest of these (eV)
CC[C@@]12CCC[C@@H]1C[C@@H]1C[C@@H]1O2	0.651
CC(=O)CCC=C=CC(C)(C)C	1.026
C=C(C)[C@@H]1CC[C@H](C(C)C)C1=O	0.000

### C8H10NP (±0.02 eV)

isomer	enthalpy above the lowest of these (eV)
Nc1ccc(/C=C/P)cc1	0.000
C=C[P@@H]Cc1ccncc1	0.353

### C10H12OS (±0.01 eV)

isomer	enthalpy above the lowest of these (eV)
CC#C[C@H]1C=C[C@@H]([S@@](C)=O)C=C1	0.000
CC#C[C@H]1C=C[C@H]([S@@](C)=O)C=C1	0.026